Acidities, calculated (isolated molecules, 298.15 K, from a machine-learned potential, ±0.5 kcal/mol)

NC(C(=O)NCC1CO1)c1ccc(Cl)cc1

ion formed: atom | deprotonation enthalpy (kcal/mol)
NC(C(=O)[N-]CC1CO1)c1ccc(Cl)cc1: N | 348.5
N[C-](C(=O)NCC1CO1)c1ccc(Cl)cc1: C | 354.2
[NH-]C(C(=O)NCC1CO1)c1ccc(Cl)cc1: N | 367.9

NC(C(=O)NCC=O)C1CC1

NC(C(=O)[N-]CC=O)C1CC1: N | 348.8
NC(C(=O)N[CH-]C=O)C1CC1: C | 349.6
N[C-](C(=O)NCC=O)C1CC1: C | 367.8

NC(C(=O)NCC=O)[N+](=O)[O-]

N[C-](C(=O)NCC=O)[N+](=O)[O-]: C | 327.2
NC(C(=O)[N-]CC=O)[N+](=O)[O-]: N | 335.8
NC(C(=O)N[CH-]C=O)[N+](=O)[O-]: C | 342.8

NC(C(=O)NCCCO)c1ccc(Cl)cc1

NC(C(=O)[N-]CCCO)c1ccc(Cl)cc1: N | 342.1
N[C-](C(=O)NCCCO)c1ccc(Cl)cc1: C | 346.6
NC(C(=O)NCCC[O-])c1ccc(Cl)cc1: O | 354.7

NC(C(=O)NCCO)C1CC1

NC(C(=O)[N-]CCO)C1CC1: N | 348.0
NC(C(=O)NCC[O-])C1CC1: O | 362.1
N[C-](C(=O)NCCO)C1CC1: C | 365.8

NC(C(=O)NCCO)[N+](=O)[O-]

N[C-](C(=O)NCCO)[N+](=O)[O-]: C | 332.8
NC(C(=O)[N-]CCO)[N+](=O)[O-]: N | 339.0

NC(C(=O)NCCO)c1ccccc1

NC(C(=O)[N-]CCO)c1ccccc1: N | 345.9
N[C-](C(=O)NCCO)c1ccccc1: C | 352.4
[NH-]C(C(=O)NCCO)c1ccccc1: N | 364.4

NC(C(=O)NCCO)c1ccco1

NC(C(=O)[N-]CCO)c1ccco1: N | 345.4
N[C-](C(=O)NCCO)c1ccco1: C | 349.3
NC(C(=O)NCC[O-])c1ccco1: O | 358.5

NC(C(=O)NCCc1ccccc1)C1CC1

NC(C(=O)[N-]CCc1ccccc1)C1CC1: N | 353.8
N[C-](C(=O)NCCc1ccccc1)C1CC1: C | 372.6
[NH-]C(C(=O)NCCc1ccccc1)C1CC1: N | 374.5

NC(C(=O)NCCc1ccccc1)[N+](=O)[O-]

N[C-](C(=O)NCCc1ccccc1)[N+](=O)[O-]: C | 332.4
NC(C(=O)[N-]CCc1ccccc1)[N+](=O)[O-]: N | 342.7

NC(C(=O)NCCl)C(F)(F)F

NC(C(=O)[N-]CCl)C(F)(F)F: N | 337.7
N[C-](C(=O)NCCl)C(F)(F)F: C | 347.5
[NH-]C(C(=O)NCCl)C(F)(F)F: N | 360.3

NC(C(=O)NCCl)[N+](=O)[O-]

N[C-](C(=O)NCCl)[N+](=O)[O-]: C | 325.5
NC(C(=O)[N-]CCl)[N+](=O)[O-]: N | 335.6